## Enthalpies of isomers, calculated (gas phase, 298.15 K)

### C6H4ClNO (±0.4 kcal/mol)

isomer,enthalpy above the lowest of these (kcal/mol)
O=Cc1ncccc1Cl,0.0
C=C/C=C(\C#N)C(=O)Cl,14.2
C=C/C=C(\Cl)C(=O)C#N,26.6

### C6H10BrN (±0.18 kcal/mol)

isomer,enthalpy above the lowest of these (kcal/mol)
C=C(C)C/C(Br)=N/C,0.0
C=C(C)C/C(Br)=N\C,6.0

### C8H20N2 (±0.5 kcal/mol)

isomer,enthalpy above the lowest of these (kcal/mol)
CC(C)(C)CC(CN)CN,0.0
CN(C)CNCC(C)(C)C,11.7

### C7H8ClNO2Si (±0.5 kcal/mol)

isomer,enthalpy above the lowest of these (kcal/mol)
O=C(O)N([SiH3])c1ccc(Cl)cc1,0.0
O=[N+]([O-])c1ccc(C[SiH2]Cl)cc1,53.4

### C8H15FO (±0.2 kcal/mol)

isomer,enthalpy above the lowest of these (kcal/mol)
CC(C)(C)/C=C(\O)CCF,0.0
CC(C)(C)/C=C(/O)CCF,3.0

### C14H12OS (±0.3 kcal/mol)

isomer,enthalpy above the lowest of these (kcal/mol)
C(=C/C=C/c1cccs1)/C=C/c1ccco1,0.0
C(/C=C\c1ccco1)=C/C=C/c1cccs1,1.0
C(/C=C\c1cccs1)=C/C=C/c1ccco1,1.9
C(=C/C=C\c1cccs1)/C=C\c1ccco1,3.6

### C7H14N2 (±0.4 kcal/mol)

isomer,enthalpy above the lowest of these (kcal/mol)
C1C[C@@H]2CNCN[C@@H]2C1,0.0
CC(C)(C)CNCC#N,1.6
C=C[C@@H]1CCC[C@H](N)N1,5.2
C=CN1CCC(N)CC1,8.9
CC(C)(C)C1=NNCC1,11.3
C=CN1CC[C@@H](CN)C1,14.6
C=C[C@@H]1CCN(CN)C1,17.4
C=CN1CCN(C)CC1,19.8
N[C@@H]1CCN(C2CC2)C1,23.5
C1CN(C2CC2)CCN1,26.4
C=CC1CCN(N)CC1,28.4
NN1CC[C@@H](C2CC2)C1,40.1

### C6H15NO3 (±0.2 kcal/mol)

isomer,enthalpy above the lowest of these (kcal/mol)
NCC[C@@H](O)[C@H](O)CCO,0.0
NCC[C@@H](O)[C@@H](O)CCO,2.2